## Computed isomers (isolated molecules, 298.15 K)

### C3H8N2S (±0.3 kcal/mol)

isomer	relative enthalpy (kcal/mol)
CCNC(N)=S	0.0
NCCC(N)=S	5.2
CSCC(=N)N	7.4
CSC(=N)CN	16.0
N=C(CN)CS	18.2
CS/C=N/CN	21.9
NC/N=C/CS	24.0
NC/C=N/CS	27.0

### C16H24F2N2O2 (±0.3 kcal/mol)

isomer	relative enthalpy (kcal/mol)
C#C[C@@H]1C[C@@H]2[C@H](CN[C@H]3C[C@@H](OCC)CCO3)[C@@H]2N1C(F)F	0.0
C#C[C@@H]1C[C@@H]2[C@@H](CN[C@@H]3C[C@@H](OCC)CCO3)[C@@H]2N1C(F)F	2.6

### C16H22N2O3S (±0.9 kcal/mol)

isomer	relative enthalpy (kcal/mol)
O=C(O)c1c[nH]cc1NC(=O)[C@@H]1CCS[C@H]2CCCCC[C@H]21	0.0
CC(=O)[C@@]1(OC(=O)c2cccnc2C(C)(C)C)CCNCS1	33.0
O=S(=O)(Nc1cccc2c1NCC2)[C@@]12CCCO[C@@H]1CCC2	38.8
N#C[C@@H]1CC[C@@H]2O[C@@H](CN)CC[C@]12CC(=O)[C@H]1CO[C@@H]2S[C@@H]21	61.6
C=C[C@@H](O)[C@@H]1CC[C@@H](C(=O)N[C@@H]2Cc3scnc32)C[C@@H]1OC	77.8

### C13H13ClO (±0.2 kcal/mol)

isomer	relative enthalpy (kcal/mol)
Clc1ccc(/C=C/[C@@H]2C[C@H]2[C@@H]2CO2)cc1	0.0
Clc1ccc(/C=C/[C@@H]2C[C@H]2[C@H]2CO2)cc1	1.1
Clc1ccc(/C=C/[C@@H]2C[C@@H]2[C@H]2CO2)cc1	1.4
Clc1ccc(/C=C\[C@@H]2C[C@@H]2[C@@H]2CO2)cc1	2.2

### C16H24FNO (±0.3 kcal/mol)

isomer	relative enthalpy (kcal/mol)
F[C@@H]1CCCC[C@@H](C#C[C@]23CCCC[C@H]2ONC3)C1	0.0
F[C@@H]1CCCC[C@@H](C#C[C@@]23CCCC[C@@H]2ONC3)C1	2.6
F[C@@H]1CCCC[C@H](C#C[C@@]23CCCC[C@@H]2ONC3)C1	3.7
F[C@@H]1CCCC[C@@H](C#C[C@@]23CCCC[C@H]2ONC3)C1	3.8

### C9H8N4O2 (±0.7 kcal/mol)

isomer	relative enthalpy (kcal/mol)
O=Cn1nnc([C@@H](O)c2ccccc2)n1	0.0
C=C(Oc1cn[nH]c1O)c1cccnn1	25.2

### C8H9BrN2O2 (±0.6 kcal/mol)

isomer	relative enthalpy (kcal/mol)
Nc1ccc(N[C@@H](Br)C(=O)O)cc1	0.0
COc1cc(NC(C)=O)cc(Br)n1	7.6
COC(=O)c1cc(CN)cc(Br)n1	16.0
C[C@@H](Br)Oc1ccc(/C=N/O)nc1	58.0
Nc1ccc([C@@H](Br)C[N+](=O)[O-])cc1	69.6

### C4H9BO3Si (±0.4 kcal/mol)

isomer	relative enthalpy (kcal/mol)
CC#C[SiH2]OCB(O)O	0.0
C#CC[SiH2]OCB(O)O	9.5
CC#CCO[SiH2]B(O)O	23.7